Calculated proton affinities (gas phase, 298.15 K, machine-learned potential, ±2 kJ/mol):

CC(C)N1CCC(C(F)(F)F)C1

| ion formed | atom | proton affinity (kJ/mol) |
| --- | --- | --- |
| CC(C)[NH+]1CCC(C(F)(F)F)C1 | N | 953 |

CC(C)N1CCC(C2CC2)C1

| ion formed | atom | proton affinity (kJ/mol) |
| --- | --- | --- |
| CC(C)[NH+]1CCC(C2CC2)C1 | N | 991 |

CC(C)N1CCC(CN)C1

| ion formed | atom | proton affinity (kJ/mol) |
| --- | --- | --- |
| CC(C)[NH+]1CCC(CN)C1 | N | 1023 |

CC(C)N1CCC(Cc2ccccc2)C1

| ion formed | atom | proton affinity (kJ/mol) |
| --- | --- | --- |
| CC(C)[NH+]1CCC(Cc2ccccc2)C1 | N | 1007 |

CC(C)N1CCC(Cl)C1

| ion formed | atom | proton affinity (kJ/mol) |
| --- | --- | --- |
| CC(C)[NH+]1CCC(Cl)C1 | N | 971 |

CC(C)N1CCC(N)C1

| ion formed | atom | proton affinity (kJ/mol) |
| --- | --- | --- |
| CC(C)[NH+]1CCC(N)C1 | N | 1004 |
| CC(C)N1CCC([NH3+])C1 | N | 954 |

CC(C)N1CCC(S)C1

| ion formed | atom | proton affinity (kJ/mol) |
| --- | --- | --- |
| CC(C)[NH+]1CCC(S)C1 | N | 980 |

CC(C)N1CCCC1

| ion formed | atom | proton affinity (kJ/mol) |
| --- | --- | --- |
| CC(C)[NH+]1CCCC1 | N | 981 |

CC1CCN(Br)C1

| ion formed | atom | proton affinity (kJ/mol) |
| --- | --- | --- |
| CC1CC[NH+](Br)C1 | N | 906 |

CC1CCN(C#N)C1

| ion formed | atom | proton affinity (kJ/mol) |
| --- | --- | --- |
| CC1CCN(C#[NH+])C1 | N | 880 |
| CC1CC[NH+](C#N)C1 | N | 814 |

CC1CCN(C(C)C)C1

| ion formed | atom | proton affinity (kJ/mol) |
| --- | --- | --- |
| CC1CC[NH+](C(C)C)C1 | N | 987 |

CC1CCN(C(F)(F)F)C1

| ion formed | atom | proton affinity (kJ/mol) |
| --- | --- | --- |
| CC1CC[NH+](C(F)(F)F)C1 | N | 871 |